## Vibrations (computed, gas phase, harmonic)

### C[C@H]1CC[C@H](C[C@@H](CCO)[C@@H]2CCCCCN2)OC1, C16H31NO2

Harmonic vibrations (cm^-1): 24, 38, 48, 54, 76, 100, 131, 139, 167, 202, 219, 222, 235, 252, 257, 269, 295, 306, 324, 335, 387, 393, 420, 439, 453, 475, 484, 488, 526, 565, 603, 645, 744, 775, 801, 806, 819, 840, 856, 860, 877, 892, 903, 910, 928, 944, 975, 978, 997, 1001, 1011, 1024, 1043, 1050, 1064, 1067, 1081, 1096, 1119, 1127, 1131, 1136, 1144, 1149, 1169, 1178, 1188, 1217, 1226, 1229, 1239, 1255, 1260, 1270, 1281, 1293, 1308, 1314, 1327, 1331, 1336, 1342, 1349, 1362, 1373, 1383, 1386, 1387, 1395, 1397, 1402, 1404, 1410, 1414, 1416, 1418, 1421, 1425, 1473, 1478, 1483, 1486, 1490, 1492, 1492, 1500, 1504, 1504, 1506, 1508, 1511, 1514, 1530, 2933, 2942, 2961, 2971, 2984, 3008, 3012, 3018, 3019, 3020, 3025, 3027, 3029, 3030, 3035, 3040, 3064, 3065, 3067, 3069, 3073, 3079, 3082, 3082, 3086, 3091, 3092, 3102, 3110, 3487, 3525
Zero-point energy: 290.8 kcal/mol
Entropy at 298.15 K (vibrations below 60 cm^-1 counted as 60): 594.0 J/(mol K)
Rotational constants (GHz): 0.705, 0.163, 0.145

### C[C@H]1CC[C@@H](C[C@H](CCO)[C@H]2CCCCCN2)OC1, C16H31NO2

Harmonic vibrations (cm^-1): 33, 48, 57, 77, 84, 119, 136, 158, 184, 198, 202, 218, 229, 242, 259, 290, 294, 317, 324, 354, 380, 408, 415, 442, 456, 473, 492, 505, 542, 563, 617, 686, 694, 775, 789, 808, 820, 831, 841, 856, 872, 878, 899, 910, 916, 939, 944, 982, 986, 998, 1012, 1025, 1037, 1043, 1051, 1068, 1075, 1092, 1108, 1117, 1124, 1129, 1131, 1162, 1171, 1177, 1190, 1207, 1216, 1231, 1235, 1249, 1255, 1265, 1268, 1292, 1312, 1316, 1324, 1331, 1334, 1339, 1354, 1370, 1373, 1381, 1386, 1388, 1391, 1393, 1398, 1401, 1403, 1405, 1413, 1414, 1425, 1428, 1469, 1478, 1482, 1486, 1490, 1490, 1498, 1498, 1500, 1503, 1504, 1507, 1511, 1511, 1530, 2973, 2983, 3009, 3011, 3012, 3016, 3017, 3024, 3026, 3027, 3028, 3032, 3036, 3038, 3041, 3052, 3060, 3064, 3065, 3068, 3070, 3073, 3078, 3087, 3089, 3090, 3092, 3101, 3109, 3515, 3627
Zero-point energy: 291.2 kcal/mol
Entropy at 298.15 K (vibrations below 60 cm^-1 counted as 60): 586.8 J/(mol K)
Rotational constants (GHz): 0.530, 0.215, 0.178

### O=C(OCO)[C@H](O)S, C3H6O4S

Harmonic vibrations (cm^-1): 60, 76, 145, 189, 227, 248, 330, 340, 428, 441, 532, 577, 640, 761, 784, 902, 958, 983, 1076, 1117, 1144, 1223, 1295, 1307, 1336, 1419, 1447, 1471, 1523, 1765, 2694, 3078, 3126, 3187, 3759, 3804
Zero-point energy: 63.5 kcal/mol
Entropy at 298.15 K (vibrations below 60 cm^-1 counted as 60): 391.9 J/(mol K)
Rotational constants (GHz): 3.396, 0.990, 0.857

### C[Si](C)(C)[C@H](Br)CC#N, C6H12BrNSi

Harmonic vibrations (cm^-1): 22, 79, 112, 123, 139, 150, 158, 168, 192, 207, 215, 243, 256, 332, 370, 469, 590, 656, 684, 698, 707, 719, 770, 776, 866, 867, 874, 931, 953, 1064, 1133, 1194, 1292, 1294, 1303, 1309, 1343, 1456, 1456, 1460, 1467, 1469, 1477, 1484, 2295, 3030, 3031, 3033, 3062, 3085, 3107, 3109, 3111, 3112, 3124, 3129, 3129
Zero-point energy: 104.2 kcal/mol
Entropy at 298.15 K (vibrations below 60 cm^-1 counted as 60): 479.2 J/(mol K)
Rotational constants (GHz): 1.082, 0.742, 0.519

### OB(O)[C@H](c1ccccc1)c1ccc(F)cc1, C13H12BFO2

Harmonic vibrations (cm^-1): 25, 28, 42, 50, 83, 101, 165, 224, 265, 273, 308, 359, 410, 418, 422, 470, 484, 511, 553, 568, 613, 627, 631, 644, 658, 715, 730, 761, 796, 825, 830, 843, 863, 877, 892, 935, 958, 976, 991, 1007, 1018, 1031, 1036, 1050, 1054, 1100, 1112, 1169, 1174, 1180, 1202, 1206, 1230, 1265, 1274, 1313, 1327, 1340, 1365, 1368, 1436, 1450, 1485, 1529, 1551, 1628, 1641, 1648, 1657, 3039, 3168, 3168, 3173, 3180, 3187, 3195, 3208, 3214, 3214, 3819, 3851
Zero-point energy: 141.8 kcal/mol
Entropy at 298.15 K (vibrations below 60 cm^-1 counted as 60): 510.0 J/(mol K)
Rotational constants (GHz): 0.709, 0.303, 0.249

### O=C=C([SiH3])CC=O, C4H6O2Si

Harmonic vibrations (cm^-1): 26, 139, 163, 164, 208, 286, 336, 519, 563, 652, 668, 686, 721, 764, 935, 958, 979, 984, 1045, 1145, 1235, 1293, 1385, 1410, 1455, 1782, 2166, 2223, 2272, 2276, 2965, 3016, 3046
Zero-point energy: 55.0 kcal/mol
Entropy at 298.15 K (vibrations below 60 cm^-1 counted as 60): 372.1 J/(mol K)
Rotational constants (GHz): 3.491, 1.581, 1.110